**Bond lengths and angles (calculated, gas phase, atoms numbered as in the SMILES, hydrogens last)**

**O[C@@H]1CCC[C@@]2(Oc3ccccc3)CSCC[C@@H]12**

bond: length (Å)
O1-C2: 1.422
C2-C3: 1.523
C3-C4: 1.522
C4-C5: 1.522
C5-C6: 1.531
C6-O7: 1.456
O7-C8: 1.378
C8:C9: 1.392
C9:C10: 1.390
C10:C11: 1.391
C11:C12: 1.390
C12:C13: 1.391
C6-C14: 1.535
C14-S15: 1.800
S15-C16: 1.824
C16-C17: 1.533
C17-C18: 1.528
C18-C2: 1.531
C18-C6: 1.537
C13:C8: 1.391

angle: value (degrees)
O1-C2-C3: 110.3
O1-C2-C18: 111.0
C3-C2-C18: 112.6
C2-C3-C4: 110.5
C3-C4-C5: 109.7
C4-C5-C6: 113.3
C5-C6-O7: 110.4
C5-C6-C14: 108.3
C5-C6-C18: 112.4
O7-C6-C14: 111.8
O7-C6-C18: 102.8
C14-C6-C18: 111.1
C6-O7-C8: 119.3
O7-C8-C9: 118.6

**O[C@@H]1CCC[C@]2(Oc3ccccc3)CSCC[C@H]12**

bond: length (Å)
O1-C2: 1.425
C2-C3: 1.520
C3-C4: 1.525
C4-C5: 1.525
C5-C6: 1.528
C6-O7: 1.451
O7-C8: 1.366
C8:C9: 1.394
C9:C10: 1.394
C10:C11: 1.387
C11:C12: 1.392
C12:C13: 1.386
C6-C14: 1.532
C14-S15: 1.804
S15-C16: 1.805
C16-C17: 1.519
C17-C18: 1.533
C18-C2: 1.529
C18-C6: 1.538
C13:C8: 1.397

angle: value (degrees)
O1-C2-C3: 112.0
O1-C2-C18: 106.7
C3-C2-C18: 112.1
C2-C3-C4: 110.4
C3-C4-C5: 111.5
C4-C5-C6: 112.3
C5-C6-O7: 102.4
C5-C6-C14: 110.7
C5-C6-C18: 110.7
O7-C6-C14: 107.4
O7-C6-C18: 111.9
C14-C6-C18: 113.2
C6-O7-C8: 124.9
O7-C8-C9: 126.4

**COOC(=O)Cc1ccc(C(F)(F)F)cc1**

bond: length (Å)
C1-O2: 1.420
O2-O3: 1.440
O3-C4: 1.363
C4=O5: 1.194
C4-C6: 1.512
C6-C7: 1.509
C7:C8: 1.395
C8:C9: 1.387
C9:C10: 1.391
C10-C11: 1.499
C11-F12: 1.337
C11-F13: 1.337
C11-F14: 1.342
C10:C15: 1.389
C15:C16: 1.390
C16:C7: 1.392

angle: value (degrees)
C1-O2-O3: 106.4
O2-O3-C4: 111.0
O3-C4-O5: 125.4
O3-C4-C6: 108.3
O5-C4-C6: 126.2
C4-C6-C7: 109.1
C6-C7-C8: 120.0
C6-C7-C16: 120.7
C8-C7-C16: 119.3
C7-C8-C9: 120.4
C8-C9-C10: 119.7
C9-C10-C11: 119.7
C9-C10-C15: 120.4
C11-C10-C15: 119.9

**C#CC[C@@H](CCN)C1CC1**

bond: length (Å)
C1#C2: 1.206
C2-C3: 1.463
C3-C4: 1.536
C4-C5: 1.528
C5-C6: 1.521
C6-N7: 1.464
C4-C8: 1.507
C8-C9: 1.500
C9-C10: 1.507
C10-C8: 1.501

angle: value (degrees)
C1-C2-C3: 178.4
C2-C3-C4: 113.0
C3-C4-C5: 112.5
C3-C4-C8: 111.0
C5-C4-C8: 110.5
C4-C5-C6: 114.7
C5-C6-N7: 110.7
C4-C8-C9: 119.1
C4-C8-C10: 119.3
C9-C8-C10: 60.3
C8-C9-C10: 59.9
C9-C10-C8: 59.9

**Nc1ccc(NC(=O)N[C@@]23CCCNCS[C@@H]2CCSC3)cc1Br**

bond: length (Å)
N1-C2: 1.392
C2:C3: 1.398
C3:C4: 1.383
C4:C5: 1.396
C5-N6: 1.407
N6-C7: 1.383
C7=O8: 1.218
C7-N9: 1.374
N9-C10: 1.470
C10-C11: 1.544
C11-C12: 1.534
C12-C13: 1.532
C13-N14: 1.453
N14-C15: 1.435
C15-S16: 1.819
S16-C17: 1.827
C17-C18: 1.533
C18-C19: 1.523
C19-S20: 1.811
S20-C21: 1.811
C5:C22: 1.392
C22:C23: 1.389
C23-Br24: 1.893
C23:C2: 1.395
C17-C10: 1.555
C21-C10: 1.534

angle: value (degrees)
N1-C2-C3: 120.9
N1-C2-C23: 122.6
C3-C2-C23: 116.5
C2-C3-C4: 121.4
C3-C4-C5: 121.0
C4-C5-N6: 117.9
C4-C5-C22: 118.8
N6-C5-C22: 123.2
C5-N6-C7: 126.1
N6-C7-O8: 123.4
N6-C7-N9: 112.2
O8-C7-N9: 124.4
C7-N9-C10: 122.8
N9-C10-C11: 106.0

**OB(O)c1cnc2cccc(Sc3ccoc3)c2n1**

bond: length (Å)
O1-B2: 1.353
B2-O3: 1.357
B2-C4: 1.576
C4:C5: 1.421
C5:N6: 1.312
N6:C7: 1.362
C7:C8: 1.414
C8:C9: 1.369
C9:C10: 1.414
C10:C11: 1.375
C11-S12: 1.766
S12-C13: 1.749
C13:C14: 1.435
C14:C15: 1.353
C15:O16: 1.358
O16:C17: 1.360
C11:C18: 1.427
C18:N19: 1.354
N19:C4: 1.323
C18:C7: 1.417
C17:C13: 1.358

angle: value (degrees)
O1-B2-O3: 121.9
O1-B2-C4: 118.8
O3-B2-C4: 119.4
B2-C4-C5: 124.8
B2-C4-N19: 114.4
C5-C4-N19: 120.7
C4-C5-N6: 123.1
C5-N6-C7: 116.4
N6-C7-C8: 118.7
N6-C7-C18: 121.2
C8-C7-C18: 120.0
C7-C8-C9: 119.6
C8-C9-C10: 120.8
C9-C10-C11: 121.1